# Computed conformers (isolated molecules, atoms numbered as in the SMILES, hydrogens last, machine-learned potential, ±0.4 kJ/mol)

## C#CC/C(=C\C=C)C(=O)[Si](C)(C)C

conformer	shape	ΔE (kJ/mol)
1	C2-C3-C4-C5 69°; C4-C5-C6-C7 178°; C3-C4-C8-O9 -4°; C4-C8-Si10-C11 -57°	0.0
2	C2-C3-C4-C5 -77°; C4-C5-C6-C7 -179°; C3-C4-C8-O9 175°; C4-C8-Si10-C11 -52°	13.2

## C[C@H]([C@H]1CCCCS1)[C@@H](B(O)O)C(=O)c1nnon1

conformer	shape	ΔE (kJ/mol)
1	C1-C2-C3-C4 51°; C1-C2-C9-B10 -176°; C2-C9-B10-O11 -124°; C9-B10-O11-H34 -175°; C9-B10-O12-H35 1°; C2 on C3 axial; hydrogen bond O12-H···O14 2.25 Å	0.0
2	C1-C2-C3-C4 171°; C1-C2-C9-B10 -68°; C2-C9-B10-O11 -25°; C9-B10-O11-H34 -176°; C9-B10-O12-H35 177°; C2 on C3 equatorial	16.7
3	C1-C2-C3-C4 57°; C1-C2-C9-B10 86°; C2-C9-B10-O11 -87°; C9-B10-O11-H34 -8°; C9-B10-O12-H35 -9°; C2 on C3 axial	17.2
4	C1-C2-C3-C4 177°; C1-C2-C9-B10 84°; C2-C9-B10-O11 -78°; C9-B10-O11-H34 175°; C9-B10-O12-H35 180°; C2 on C3 equatorial	18.7
5	C1-C2-C3-C4 53°; C1-C2-C9-B10 -174°; C2-C9-B10-O11 -130°; C9-B10-O11-H34 -176°; C9-B10-O12-H35 175°; C2 on C3 axial	18.8

## C[C@H]([C@@H]1CCCCS1)[C@H](B(O)O)C(=O)c1nnon1

conformer	shape	ΔE (kJ/mol)
1	C1-C2-C3-C4 169°; C1-C2-C9-B10 41°; C2-C9-B10-O11 -107°; C9-B10-O11-H34 -180°; C9-B10-O12-H35 2°; C2 on C3 equatorial	0.0
2	C1-C2-C3-C4 -179°; C1-C2-C9-B10 49°; C2-C9-B10-O11 -107°; C9-B10-O11-H34 180°; C9-B10-O12-H35 -179°; C2 on C3 equatorial	6.0
3	C1-C2-C3-C4 63°; C1-C2-C9-B10 32°; C2-C9-B10-O11 -105°; C9-B10-O11-H34 -180°; C9-B10-O12-H35 -5°	7.1
4	C1-C2-C3-C4 -55°; C1-C2-C9-B10 -37°; C2-C9-B10-O11 -76°; C9-B10-O11-H34 -6°; C9-B10-O12-H35 3°; hydrogen bond O11-H···O14 2.07 Å	7.3
5	C1-C2-C3-C4 68°; C1-C2-C9-B10 -55°; C2-C9-B10-O11 -76°; C9-B10-O11-H34 -6°; C9-B10-O12-H35 2°; hydrogen bond O11-H···O14 2.13 Å	8.9

## C[C@@H]([C@H]1CCCCS1)[C@H](B(O)O)C(=O)c1nnon1

conformer	shape	ΔE (kJ/mol)
1	C1-C2-C3-C4 -86°; C1-C2-C9-B10 -75°; C2-C9-B10-O11 -99°; C9-B10-O11-H34 177°; C9-B10-O12-H35 -176°; C2 on C3 axial	0.0
2	C1-C2-C3-C4 -71°; C1-C2-C9-B10 160°; C2-C9-B10-O11 23°; C9-B10-O11-H34 -179°; C9-B10-O12-H35 -180°; C2 on C3 equatorial	0.1
3	C1-C2-C3-C4 72°; C1-C2-C9-B10 -174°; C2-C9-B10-O11 -88°; C9-B10-O11-H34 180°; C9-B10-O12-H35 174°	6.1
4	C1-C2-C3-C4 169°; C1-C2-C9-B10 -71°; C2-C9-B10-O11 -27°; C9-B10-O11-H34 -179°; C9-B10-O12-H35 176°; C2 on C3 axial	7.9
5	C1-C2-C3-C4 -173°; C1-C2-C9-B10 132°; C2-C9-B10-O11 -167°; C9-B10-O11-H34 -180°; C9-B10-O12-H35 179°; C2 on C3 axial	18.9

## NC(=O)C/C(O)=C/Br

conformer	shape	ΔE (kJ/mol)
1	H9-N1-C2-O3 175°; N1-C2-C4-C5 45°; C2-C4-C5-O6 -71°; C4-C5-O6-H13 180°	0.0
2	H9-N1-C2-O3 -2°; N1-C2-C4-C5 -130°; C2-C4-C5-O6 -50°; C4-C5-O6-H13 21°; hydrogen bond O6-H···O3 1.84 Å	4.4
3	H9-N1-C2-O3 -5°; N1-C2-C4-C5 -109°; C2-C4-C5-O6 164°; C4-C5-O6-H13 177°	9.2

## NC(=O)C/C(O)=C\Br

conformer	shape	ΔE (kJ/mol)
1	H9-N1-C2-O3 2°; N1-C2-C4-C5 134°; C2-C4-C5-O6 51°; C4-C5-O6-H13 -26°; hydrogen bond O6-H···O3 1.82 Å	0.0
2	H9-N1-C2-O3 -4°; N1-C2-C4-C5 36°; C2-C4-C5-O6 -74°; C4-C5-O6-H13 -180°	16.3
3	H9-N1-C2-O3 6°; N1-C2-C4-C5 -42°; C2-C4-C5-O6 -78°; C4-C5-O6-H13 177°	16.7